## Conformers of CSc1ncc(NC(C)=O)cn1 (computed, isolated molecules, atoms numbered as in the SMILES, hydrogens last, machine-learned potential, ±0.1 kcal/mol)

{"conformer": "1", "shape": "C1-S2-C3-N4 -180°; C5-C6-N7-C8 178°; C6-N7-C8-C9 -178°", "delta_e_kcal_per_mol": 0.00}
{"conformer": "2", "shape": "C1-S2-C3-N4 180°; C5-C6-N7-C8 2°; C6-N7-C8-C9 178°", "delta_e_kcal_per_mol": 0.37}
{"conformer": "3", "shape": "C1-S2-C3-N4 0°; C5-C6-N7-C8 -57°; C6-N7-C8-C9 2°", "delta_e_kcal_per_mol": 2.70}
{"conformer": "4", "shape": "C1-S2-C3-N4 -180°; C5-C6-N7-C8 0°; C6-N7-C8-C9 0°", "delta_e_kcal_per_mol": 4.44}